Computed bonds broken and formed (gas phase, 298.15 K, bond dissociation enthalpies in kJ/mol, machine-learned potential, ±2 kJ/mol):

O=[N+]([O-])c1coc([N+](=O)[O-])n1 + S (hydrogen sulfide) -> O=[N+]([O-])c1coc(S)n1 + O=[NH+][O-]: ΔH -34.3 kJ/mol
  broken: C-N in O=[N+]([O-])c1coc([N+](=O)[O-])n1 278.2, S-H in S (hydrogen sulfide) 380.5
  formed: C-S in O=[N+]([O-])c1coc(S)n1 398.5, N-H in O=[NH+][O-] 294.5

FC(F)(F)CNCC1CC1 + OO (hydrogen peroxide) -> OC1CC1 (hydroxycyclopropane) + OCNCC(F)(F)F: ΔH -219.2 kJ/mol
  broken: C-C in FC(F)(F)CNCC1CC1 386.7, O-O in OO (hydrogen peroxide) 209.5
  formed: C-O in OC1CC1 (hydroxycyclopropane) 429.6, C-O in OCNCC(F)(F)F 385.8

CC(=O)OCC(C)(C)C(C)(C)C + C (methane) -> COC(C)=O (methyl acetate) + CC(C)(C)C(C)(C)C: ΔH 19.9 kJ/mol
  broken: O-C in CC(=O)OCC(C)(C)C(C)(C)C 371.2, C-H in C (methane) 438.0
  formed: O-C in COC(C)=O (methyl acetate) 364.8, C-H in CC(C)(C)C(C)(C)C 424.5